Computed electron affinities of radicals (isolated molecules, 298.15 K, machine-learned potential, ±2 kJ/mol):

radical                       anion                          electron affinity (kJ/mol)
[NH]CCCCCCC(F)(F)F            [NH-]CCCCCCC(F)(F)F            90
CC(=O)c1cccc(O[CH]C(N)=O)c1   CC(=O)c1cccc(O[CH-]C(N)=O)c1   171
C=C[C](C(=O)O)c1ccccc1        C=C[C-](C(=O)O)c1ccccc1        189
[O]CCc1cccc(F)c1              [O-]CCc1cccc(F)c1              212
[CH2]C(=O)ON=COC(F)(F)F       [CH2-]C(=O)ON=COC(F)(F)F       215
[CH2]C(=O)c1cccc(OCC(N)=O)c1  [CH2-]C(=O)c1cccc(OCC(N)=O)c1  220
CC(=O)c1cccc(OCC([NH])=O)c1   CC(=O)c1cccc(OCC([NH-])=O)c1   333
C=CC(C([O])=O)c1ccccc1        C=CC(C(=O)[O-])c1ccccc1        358